**Tautomeric equilibria, calculated (isolated molecules, 298.15 K, ±0.014 eV)**

{"tautomer_a": "OC(=CF)SCCl", "tautomer_b": "O=C(CF)SCCl", "delta_h_a_to_b_ev": -0.707, "delta_g_a_to_b_ev": -0.711}
{"tautomer_a": "C#CCC=C(N)S", "tautomer_b": "C#CCCC(N)=S", "delta_h_a_to_b_ev": -0.636, "delta_g_a_to_b_ev": -0.605}
{"tautomer_a": "C#CCCC(=N)S", "tautomer_b": "C#CCCC(N)=S", "delta_h_a_to_b_ev": -0.426, "delta_g_a_to_b_ev": -0.382}
{"tautomer_a": "C=CC=C(N)S", "tautomer_b": "C=CCC(N)=S", "delta_h_a_to_b_ev": -0.420, "delta_g_a_to_b_ev": -0.420}
{"tautomer_a": "C=CCC(=N)S", "tautomer_b": "C=CCC(N)=S", "delta_h_a_to_b_ev": -0.378, "delta_g_a_to_b_ev": -0.365}
{"tautomer_a": "CC(=O)C=C(N)S", "tautomer_b": "CC(=O)CC(N)=S", "delta_h_a_to_b_ev": -0.217, "delta_g_a_to_b_ev": -0.201}
{"tautomer_a": "C=C(O)CC(=N)S", "tautomer_b": "CC(=O)CC(N)=S", "delta_h_a_to_b_ev": -0.903, "delta_g_a_to_b_ev": -0.915}
{"tautomer_a": "CC(O)=CC(N)=S", "tautomer_b": "CC(=O)CC(N)=S", "delta_h_a_to_b_ev": 0.071, "delta_g_a_to_b_ev": 0.041}
{"tautomer_a": "C=C(O)C=C(N)S", "tautomer_b": "CC(=O)CC(N)=S", "delta_h_a_to_b_ev": -0.967, "delta_g_a_to_b_ev": -0.981}
{"tautomer_a": "CC(O)=NCC(N)=S", "tautomer_b": "CC(=O)NCC(N)=S", "delta_h_a_to_b_ev": -0.562, "delta_g_a_to_b_ev": -0.547}
{"tautomer_a": "CC(O)=NCC(=N)S", "tautomer_b": "CC(=O)NCC(N)=S", "delta_h_a_to_b_ev": -0.998, "delta_g_a_to_b_ev": -1.015}
{"tautomer_a": "CC(=O)NC=C(N)S", "tautomer_b": "CC(=O)NCC(N)=S", "delta_h_a_to_b_ev": -0.653, "delta_g_a_to_b_ev": -0.610}
{"tautomer_a": "C=C(O)NCC(N)=S", "tautomer_b": "CC(=O)NCC(N)=S", "delta_h_a_to_b_ev": -1.089, "delta_g_a_to_b_ev": -1.113}
{"tautomer_a": "CC(=O)OC=C(N)S", "tautomer_b": "CC(=O)OCC(N)=S", "delta_h_a_to_b_ev": -0.600, "delta_g_a_to_b_ev": -0.555}
{"tautomer_a": "C=C(O)OC=C(N)S", "tautomer_b": "CC(=O)OCC(N)=S", "delta_h_a_to_b_ev": -1.706, "delta_g_a_to_b_ev": -1.690}
{"tautomer_a": "CC(=O)OCC(=N)S", "tautomer_b": "CC(=O)OCC(N)=S", "delta_h_a_to_b_ev": -0.446, "delta_g_a_to_b_ev": -0.403}
{"tautomer_a": "C=C(O)OCC(=N)S", "tautomer_b": "CC(=O)OCC(N)=S", "delta_h_a_to_b_ev": -1.533, "delta_g_a_to_b_ev": -1.537}
{"tautomer_a": "CCCC(=N)S", "tautomer_b": "CCCC(N)=S", "delta_h_a_to_b_ev": -0.364, "delta_g_a_to_b_ev": -0.366}
{"tautomer_a": "CCC=C(N)S", "tautomer_b": "CCCC(N)=S", "delta_h_a_to_b_ev": -0.600, "delta_g_a_to_b_ev": -0.596}
{"tautomer_a": "CN(C)CC(=N)S", "tautomer_b": "CN(C)CC(N)=S", "delta_h_a_to_b_ev": -0.413, "delta_g_a_to_b_ev": -0.407}
{"tautomer_a": "CN(C)C=C(N)S", "tautomer_b": "CN(C)CC(N)=S", "delta_h_a_to_b_ev": -0.697, "delta_g_a_to_b_ev": -0.653}